## Electron affinities of radicals (computed, isolated molecules, 298.15 K, ±0.5 kcal/mol)

| radical | anion | electron affinity (kcal/mol) |
| --- | --- | --- |
| CC(C)C([NH])C(=O)OCS | CC(C)C([NH-])C(=O)OCS | 31.1 |
| CCCN(C)C(=O)[CH]F | CCCN(C)C(=O)[CH-]F | 35.0 |
| CSCNS(=O)(=O)c1cccc(C[NH])c1 | CSCNS(=O)(=O)c1cccc(C[NH-])c1 | 36.2 |
| C#CCOC(=O)[CH]C1CO1 | C#CCOC(=O)[CH-]C1CO1 | 50.5 |
| [CH2]C(=O)c1ccc2cccc(F)c2c1 | [CH2-]C(=O)c1ccc2cccc(F)c2c1 | 51.2 |
| NC(=O)N1CCC(c2ccccc2)[CH]C1=O | NC(=O)N1CCC(c2ccccc2)[CH-]C1=O | 52.6 |
| CC(C)C(N)C(=O)OC[S] | CC(C)C(N)C(=O)OC[S-] | 58.4 |
| COC1CCN(C([NH])=O)CC1 | COC1CCN(C([NH-])=O)CC1 | 61.7 |
| [NH]C(=O)N1CCC(c2ccccc2)CC1=O | [NH-]C(=O)N1CCC(c2ccccc2)CC1=O | 67.5 |
| [C]#CCc1ccc(C(=C)C)cc1 | [C-]#CCc1ccc(C(=C)C)cc1 | 72.2 |
| CSC[N]S(=O)(=O)c1cccc(CN)c1 | CSC[N-]S(=O)(=O)c1cccc(CN)c1 | 78.3 |
| [C]#CCOC(=O)CC1CO1 | [C-]#CCOC(=O)CC1CO1 | 79.0 |